Enthalpies of homolysis (calculated, isolated molecules, 298.15 K, some bonds left out, from a machine-learned potential, ±2 kJ/mol)

CC(=[N+]=[N-])C1CCC1:

{"bond": "C-C", "radicals_formed": "methyl radical ([CH3]) + [N-]=[N+]=[C]C1CCC1", "enthalpy_of_homolysis_kj_per_mol": 354.4}
{"bond": "C-H", "radicals_formed": "[CH2]C(=[N+]=[N-])C1CCC1 + hydrogen atom ([H])", "enthalpy_of_homolysis_kj_per_mol": 303.4}
{"bond": "C-H", "radicals_formed": "CC(=[N+]=[N-])[C]1CCC1 + hydrogen atom ([H])", "enthalpy_of_homolysis_kj_per_mol": 292.0}
{"bond": "C-H", "radicals_formed": "CC(=[N+]=[N-])C1[CH]CC1 + hydrogen atom ([H])", "enthalpy_of_homolysis_kj_per_mol": 420.8}
{"bond": "C-H", "radicals_formed": "CC(=[N+]=[N-])C1C[CH]C1 + hydrogen atom ([H])", "enthalpy_of_homolysis_kj_per_mol": 419.8}

COc1cccc(S(=O)(=O)NCC2CC2)c1:

{"bond": "C-O", "radicals_formed": "methyl radical ([CH3]) + [O]c1cccc(S(=O)(=O)NCC2CC2)c1", "enthalpy_of_homolysis_kj_per_mol": 282.3}
{"bond": "C-O", "radicals_formed": "methoxy radical (C[O]) + O=S(=O)(NCC1CC1)c1c[c]ccc1", "enthalpy_of_homolysis_kj_per_mol": 429.9}
{"bond": "C-S", "radicals_formed": "COc1c[c]ccc1 + O=[S](=O)NCC1CC1", "enthalpy_of_homolysis_kj_per_mol": 357.6}
{"bond": "N-S", "radicals_formed": "COc1cccc([S](=O)=O)c1 + [NH]CC1CC1", "enthalpy_of_homolysis_kj_per_mol": 313.4}
{"bond": "C-N", "radicals_formed": "COc1cccc(S([NH])(=O)=O)c1 + [CH2]C1CC1", "enthalpy_of_homolysis_kj_per_mol": 367.4}
{"bond": "C-C", "radicals_formed": "[CH2]NS(=O)(=O)c1cccc(OC)c1 + [CH]1CC1", "enthalpy_of_homolysis_kj_per_mol": 397.8}
{"bond": "C-H", "radicals_formed": "[CH2]Oc1cccc(S(=O)(=O)NCC2CC2)c1 + hydrogen atom ([H])", "enthalpy_of_homolysis_kj_per_mol": 411.8}
{"bond": "C-H", "radicals_formed": "COc1[c]ccc(S(=O)(=O)NCC2CC2)c1 + hydrogen atom ([H])", "enthalpy_of_homolysis_kj_per_mol": 474.8}
{"bond": "C-H", "radicals_formed": "COc1c[c]cc(S(=O)(=O)NCC2CC2)c1 + hydrogen atom ([H])", "enthalpy_of_homolysis_kj_per_mol": 472.8}
{"bond": "C-H", "radicals_formed": "COc1cc[c]c(S(=O)(=O)NCC2CC2)c1 + hydrogen atom ([H])", "enthalpy_of_homolysis_kj_per_mol": 481.8}
{"bond": "N-H", "radicals_formed": "COc1cccc(S(=O)(=O)[N]CC2CC2)c1 + hydrogen atom ([H])", "enthalpy_of_homolysis_kj_per_mol": 434.2}
{"bond": "C-H", "radicals_formed": "COc1cccc(S(=O)(=O)N[CH]C2CC2)c1 + hydrogen atom ([H])", "enthalpy_of_homolysis_kj_per_mol": 390.6}
{"bond": "C-H", "radicals_formed": "COc1cccc(S(=O)(=O)NC[C]2CC2)c1 + hydrogen atom ([H])", "enthalpy_of_homolysis_kj_per_mol": 450.6}
{"bond": "C-H", "radicals_formed": "COc1cccc(S(=O)(=O)NCC2[CH]C2)c1 + hydrogen atom ([H])", "enthalpy_of_homolysis_kj_per_mol": 456.5}
{"bond": "C-H", "radicals_formed": "COc1[c]c(S(=O)(=O)NCC2CC2)ccc1 + hydrogen atom ([H])", "enthalpy_of_homolysis_kj_per_mol": 478.0}

CSCSCC(C)(C)C:

{"bond": "C-S", "radicals_formed": "methyl radical ([CH3]) + CC(C)(C)CSC[S]", "enthalpy_of_homolysis_kj_per_mol": 309.3}
{"bond": "C-S", "radicals_formed": "C[S] + [CH2]SCC(C)(C)C", "enthalpy_of_homolysis_kj_per_mol": 279.0}
{"bond": "C-S", "radicals_formed": "[CH2]SC + CC(C)(C)C[S]", "enthalpy_of_homolysis_kj_per_mol": 277.7}
{"bond": "C-S", "radicals_formed": "CSC[S] + [CH2]C(C)(C)C", "enthalpy_of_homolysis_kj_per_mol": 313.6}
{"bond": "C-C", "radicals_formed": "[CH2]SCSC + tert-butyl radical (C[C](C)C)", "enthalpy_of_homolysis_kj_per_mol": 335.9}
{"bond": "C-C", "radicals_formed": "CSCSC[C](C)C + methyl radical ([CH3])", "enthalpy_of_homolysis_kj_per_mol": 357.0}
{"bond": "C-H", "radicals_formed": "[CH2]SCSCC(C)(C)C + hydrogen atom ([H])", "enthalpy_of_homolysis_kj_per_mol": 395.3}
{"bond": "C-H", "radicals_formed": "CS[CH]SCC(C)(C)C + hydrogen atom ([H])", "enthalpy_of_homolysis_kj_per_mol": 376.8}
{"bond": "C-H", "radicals_formed": "CSCS[CH]C(C)(C)C + hydrogen atom ([H])", "enthalpy_of_homolysis_kj_per_mol": 392.9}
{"bond": "C-H", "radicals_formed": "[CH2]C(C)(C)CSCSC + hydrogen atom ([H])", "enthalpy_of_homolysis_kj_per_mol": 428.1}

CS(=O)(=O)c1c[nH]c2cc(F)ccc12:

{"bond": "C-S", "radicals_formed": "methyl radical ([CH3]) + O=[S](=O)c1c[nH]c2cc(F)ccc12", "enthalpy_of_homolysis_kj_per_mol": 303.0}
{"bond": "C-S", "radicals_formed": "C[S](=O)=O + Fc1ccc2[c]c[nH]c2c1", "enthalpy_of_homolysis_kj_per_mol": 384.4}
{"bond": "C-F", "radicals_formed": "CS(=O)(=O)c1c[nH]c2c[c]ccc12 + fluorine atom ([F])", "enthalpy_of_homolysis_kj_per_mol": 528.1}
{"bond": "C-H", "radicals_formed": "[CH2]S(=O)(=O)c1c[nH]c2cc(F)ccc12 + hydrogen atom ([H])", "enthalpy_of_homolysis_kj_per_mol": 435.1}
{"bond": "C-H", "radicals_formed": "CS(=O)(=O)c1[c][nH]c2cc(F)ccc12 + hydrogen atom ([H])", "enthalpy_of_homolysis_kj_per_mol": 509.1}
{"bond": "N-H", "radicals_formed": "CS(=O)(=O)C1=C[N]c2cc(F)ccc21 + hydrogen atom ([H])", "enthalpy_of_homolysis_kj_per_mol": 400.0}
{"bond": "C-H", "radicals_formed": "CS(=O)(=O)c1c[nH]c2[c]c(F)ccc12 + hydrogen atom ([H])", "enthalpy_of_homolysis_kj_per_mol": 487.7}
{"bond": "C-H", "radicals_formed": "CS(=O)(=O)c1c[nH]c2cc(F)[c]cc12 + hydrogen atom ([H])", "enthalpy_of_homolysis_kj_per_mol": 484.0}
{"bond": "C-H", "radicals_formed": "CS(=O)(=O)c1c[nH]c2cc(F)c[c]c12 + hydrogen atom ([H])", "enthalpy_of_homolysis_kj_per_mol": 480.8}

c1cc(CSCc2ccncc2)ccn1:

{"bond": "C-C", "radicals_formed": "[c]1ccncc1 + [CH2]SCc1ccncc1", "enthalpy_of_homolysis_kj_per_mol": 407.2}
{"bond": "C-S", "radicals_formed": "[CH2]c1ccncc1 + [S]Cc1ccncc1", "enthalpy_of_homolysis_kj_per_mol": 274.2}
{"bond": "C-H", "radicals_formed": "[c]1cc(CSCc2ccncc2)ccn1 + hydrogen atom ([H])", "enthalpy_of_homolysis_kj_per_mol": 448.5}
{"bond": "C-H", "radicals_formed": "[c]1cnccc1CSCc1ccncc1 + hydrogen atom ([H])", "enthalpy_of_homolysis_kj_per_mol": 475.0}
{"bond": "C-H", "radicals_formed": "[CH](SCc1ccncc1)c1ccncc1 + hydrogen atom ([H])", "enthalpy_of_homolysis_kj_per_mol": 365.8}

O=[N+]([O-])c1ccc(COB(O)O)cc1:

{"bond": "C-C", "radicals_formed": "O=[N+]([O-])c1cc[c]cc1 + [CH2]OB(O)O", "enthalpy_of_homolysis_kj_per_mol": 422.5}
{"bond": "C-O", "radicals_formed": "[CH2]c1ccc([N+](=O)[O-])cc1 + [O]B(O)O", "enthalpy_of_homolysis_kj_per_mol": 347.0}
{"bond": "B-O", "radicals_formed": "[O]Cc1ccc([N+](=O)[O-])cc1 + O[B]O", "enthalpy_of_homolysis_kj_per_mol": 568.7}
{"bond": "B-O", "radicals_formed": "O=[N+]([O-])c1ccc(CO[B]O)cc1 + hydroxyl radical ([OH])", "enthalpy_of_homolysis_kj_per_mol": 627.2}
{"bond": "C-H", "radicals_formed": "O=[N+]([O-])c1[c]cc(COB(O)O)cc1 + hydrogen atom ([H])", "enthalpy_of_homolysis_kj_per_mol": 482.9}
{"bond": "C-H", "radicals_formed": "O=[N+]([O-])c1c[c]c(COB(O)O)cc1 + hydrogen atom ([H])", "enthalpy_of_homolysis_kj_per_mol": 474.0}
{"bond": "C-H", "radicals_formed": "O=[N+]([O-])c1ccc([CH]OB(O)O)cc1 + hydrogen atom ([H])", "enthalpy_of_homolysis_kj_per_mol": 343.6}
{"bond": "O-H", "radicals_formed": "[O]B(O)OCc1ccc([N+](=O)[O-])cc1 + hydrogen atom ([H])", "enthalpy_of_homolysis_kj_per_mol": 502.7}
{"bond": "C-N", "radicals_formed": "O=[N+][O-] + OB(O)OCc1cc[c]cc1", "enthalpy_of_homolysis_kj_per_mol": 308.3}